**Calculated conformers of CC[C@]1(S)Nc2[nH]ncc21 (isolated molecules, atoms numbered as in the SMILES, hydrogens last, machine-learned potential, ±0.4 kJ/mol)**

conformer,shape,ΔE (kJ/mol)
1,C1-C2-C3-S4 -67°; C2-C3-S4-H16 -45°,0.00
2,C1-C2-C3-S4 -177°; C2-C3-S4-H16 -43°,0.85
3,C1-C2-C3-S4 56°; C2-C3-S4-H16 161°,1.39
4,C1-C2-C3-S4 -66°; C2-C3-S4-H16 -179°,7.51
5,C1-C2-C3-S4 -175°; C2-C3-S4-H16 180°,10.05